Computed positions (bohr) and forces (hartree/bohr, ±0.00018), distorted molecules. Atoms in the order of the SMILES, hydrogens last

N#CC/N=C\CN

Energy above the relaxed shape: 0.0346 hartree

14
positions, forces
N -1.498 4.382 1.266 -0.0466 -0.0946 -0.0372
C -2.467 2.437 0.505 0.0726 0.1464 0.0594
C -3.500 0.220 -0.418 0.0653 -0.0846 0.0386
N -1.952 -1.043 -2.332 0.0425 -0.0138 -0.0128
C 0.421 -1.639 -1.846 -0.0938 0.0392 0.0243
C 1.636 -1.201 0.619 0.0668 -0.0286 -0.0118
N 3.689 0.640 0.186 0.0044 -0.0124 0.0006
H -5.165 0.564 -1.116 -0.0936 0.0195 -0.0463
H -3.891 -1.103 1.193 0.0059 0.0097 -0.0089
H 1.468 -2.345 -3.357 0.0177 -0.0140 -0.0203
H 2.591 -3.072 1.034 -0.0067 0.0186 -0.0005
H 0.587 -0.773 2.245 -0.0283 0.0061 0.0142
H 3.011 2.397 0.209 -0.0092 0.0120 -0.0022
H 4.954 0.583 1.605 0.0030 -0.0034 0.0029

CC#CC[C@@](N)(C#N)C(N)=O

Energy above the relaxed shape: 0.0391 hartree

20
positions, forces
C 2.598 -6.604 -1.063 -0.0168 -0.0491 -0.0267
C 2.316 -4.067 -0.295 0.0028 -0.0380 -0.0171
C 1.993 -1.952 0.279 -0.0190 0.1067 0.0349
C 1.509 0.806 1.090 0.0466 -0.0386 -0.0464
C -1.142 1.641 0.598 -0.0260 -0.0693 -0.0378
N -1.654 1.217 -2.169 -0.0568 0.0128 -0.0005
C -2.939 0.137 2.182 0.0959 0.0848 -0.0792
N -4.232 -1.023 3.335 -0.0883 -0.0787 0.0752
C -1.247 4.252 1.321 -0.0135 0.0836 0.0379
N -1.261 5.971 -0.645 0.0024 0.0034 0.0157
O -1.290 4.794 3.625 0.0030 -0.0043 -0.0495
H 1.279 -7.211 -2.678 0.0179 0.0152 0.0221
H 2.137 -7.895 0.476 0.0014 0.0007 0.0012
H 4.498 -7.055 -1.680 0.0038 0.0016 -0.0006
H 1.985 1.041 3.016 0.0046 0.0036 0.0195
H 2.815 2.003 -0.138 -0.0169 -0.0119 0.0183
H -3.694 1.230 -2.556 0.0516 0.0042 0.0149
H -1.150 -0.533 -2.741 0.0077 -0.0039 0.0076
H -1.144 5.250 -2.456 -0.0011 0.0113 0.0199
H -1.231 7.898 -0.203 0.0004 -0.0339 -0.0093

O=C(Nc1ccncc1)NC(F)(F)F

Energy above the relaxed shape: 0.0098 hartree

20
positions, forces
O 3.777 -2.157 1.148 0.0269 0.0042 0.0072
C 1.790 -2.658 0.213 -0.0346 0.0358 0.0099
N -0.239 -1.006 0.060 0.0083 0.0015 -0.0018
C -0.279 1.606 0.679 0.0170 -0.0386 0.0024
C 1.767 2.891 1.662 0.0159 0.0207 0.0047
C 1.485 5.461 2.180 -0.0126 0.0038 -0.0137
N -0.664 6.797 1.806 0.0027 -0.0147 0.0028
C -2.625 5.449 0.976 -0.0079 -0.0100 -0.0007
C -2.504 2.829 0.383 -0.0173 0.0524 0.0064
N 1.269 -5.064 -0.594 0.0208 -0.0198 0.0018
C -0.270 -5.609 -2.622 -0.0106 -0.0278 -0.0270
F -2.715 -5.224 -2.098 0.0008 0.0063 -0.0005
F -0.051 -8.098 -3.178 0.0037 0.0182 0.0020
F 0.225 -4.296 -4.771 -0.0021 -0.0073 0.0160
H -1.910 -1.728 -0.484 0.0003 0.0007 -0.0005
H 3.589 2.028 1.926 -0.0018 -0.0031 0.0008
H 3.049 6.625 2.751 0.0064 -0.0035 0.0052
H -4.426 6.495 0.826 0.0117 -0.0094 -0.0026
H -4.155 1.929 -0.291 -0.0138 -0.0096 -0.0063
H 2.899 -6.095 -0.432 -0.0139 0.0000 -0.0061

CSCC(=O)/C=C(\O)CC(C)=O

Energy above the relaxed shape: 0.1014 hartree

24
positions, forces
C 0.751 -6.877 4.152 -0.0068 0.0557 0.0252
S -1.748 -6.729 1.859 -0.0016 0.0102 0.0176
C -3.066 -3.520 2.747 0.0897 -0.0146 0.0420
C -0.967 -1.765 1.942 0.0148 0.0624 0.0213
O 0.438 -0.768 3.755 -0.0316 -0.0284 -0.0557
C -0.891 -0.782 -0.698 -0.0042 -0.0398 0.0475
C 0.796 1.071 -1.231 -0.0213 0.0199 0.0019
O 2.253 2.257 0.368 0.0046 -0.0200 0.0737
C 0.844 2.265 -3.725 0.0662 -0.0573 -0.0800
C -0.242 4.852 -4.083 -0.1045 -0.0678 -0.0039
C 1.126 6.933 -3.131 0.0460 0.0789 0.0477
O -2.519 4.823 -4.852 0.0645 0.0214 0.0141
H 2.156 -5.356 3.844 -0.0115 -0.0010 -0.0012
H 1.842 -8.475 3.889 0.0115 -0.0419 0.0004
H 0.032 -6.547 6.155 0.0077 -0.0139 -0.0267
H -4.505 -3.615 1.454 -0.0501 0.0151 -0.0147
H -3.061 -3.185 4.916 -0.0219 -0.0146 -0.0386
H -2.280 -1.675 -1.966 0.0165 0.0130 0.0001
H 1.936 1.467 2.370 -0.0026 0.0033 -0.0619
H 3.085 2.276 -4.268 -0.0491 0.0041 0.0123
H 0.053 0.704 -5.161 0.0094 0.0445 0.0287
H 1.946 6.851 -1.016 -0.0158 -0.0174 -0.0506
H 2.814 7.278 -4.416 -0.0196 0.0009 0.0174
H -0.084 8.652 -2.907 0.0095 -0.0125 -0.0166

C=CC(=C)C1CC1

Energy above the relaxed shape: 0.0529 hartree

17
positions, forces
C 0.294 2.307 -4.090 -0.0600 0.1301 0.1330
C -0.325 3.118 -1.437 0.0328 -0.0538 -0.0994
C 0.100 1.468 0.752 -0.0173 0.0198 -0.0070
C -0.572 2.357 3.025 -0.0036 -0.0350 0.0354
C 1.081 -1.094 0.344 -0.0026 0.0147 0.0032
C 0.569 -3.288 1.992 0.0138 -0.0209 0.0607
C -0.503 -3.152 -0.564 -0.0592 -0.0115 -0.0056
H 0.827 0.579 -4.415 0.0329 -0.0910 -0.0234
H -0.082 3.772 -5.431 0.0014 -0.0039 -0.0128
H -1.171 4.942 -1.209 0.0010 0.0072 0.0043
H -1.527 4.179 3.181 0.0070 -0.0067 0.0060
H -0.391 0.944 4.721 -0.0047 0.0386 -0.0302
H 2.771 -1.131 -0.598 0.0466 0.0032 -0.0158
H 2.184 -4.701 2.375 -0.0302 0.0274 -0.0061
H -0.704 -2.894 3.703 0.0208 -0.0114 -0.0307
H 0.089 -4.503 -1.912 0.0114 -0.0054 -0.0134
H -2.543 -2.785 -0.695 0.0098 -0.0013 0.0018

C=C/C=C\C=C\CC=C

Energy above the relaxed shape: 0.0170 hartree

21
positions, forces
C 1.601 -8.333 1.711 0.0067 -0.0156 -0.0329
C 1.239 -5.906 1.119 -0.0012 0.0009 0.0588
C 0.743 -4.024 3.140 0.0031 -0.0483 0.0038
C 0.447 -1.576 2.787 -0.0083 0.0423 0.0311
C 0.549 -0.191 0.465 0.0101 -0.0466 -0.0362
C 0.249 2.233 0.183 -0.0219 0.0680 0.0403
C 0.176 3.782 -2.167 0.0589 -0.0221 -0.0265
C -2.226 4.984 -2.723 -0.0276 0.0176 -0.0023
C -2.562 7.507 -2.886 0.0050 -0.0244 0.0014
H 2.081 -9.715 0.180 -0.0059 0.0134 0.0194
H 1.474 -9.013 3.611 -0.0012 -0.0026 0.0071
H 1.477 -5.264 -0.702 0.0021 0.0114 -0.0388
H 0.619 -4.843 5.084 0.0005 0.0103 -0.0190
H 0.066 -0.377 4.488 0.0040 -0.0116 -0.0153
H 0.895 -1.251 -1.307 -0.0015 0.0023 0.0116
H -0.177 3.390 1.951 0.0065 -0.0155 -0.0212
H 1.704 5.243 -2.143 -0.0112 -0.0080 0.0056
H 0.843 2.490 -3.766 -0.0141 0.0139 0.0148
H -3.828 3.685 -2.936 0.0033 0.0084 -0.0001
H -4.416 8.227 -3.259 -0.0040 0.0065 -0.0015
H -0.980 8.791 -2.657 -0.0032 -0.0004 -0.0001

O=[N+]([O-])CBr

Energy above the relaxed shape: 0.0129 hartree

7
positions, forces
O 0.542 -3.141 -1.191 -0.0001 0.0157 -0.0078
N 0.259 -0.865 -1.413 0.0115 0.0336 -0.0638
O 0.615 0.496 -3.520 -0.0138 -0.0515 0.0803
C -0.553 0.545 0.888 0.0025 0.0030 -0.0081
Br 2.382 1.648 2.697 0.0000 -0.0001 0.0001
H -1.611 -0.743 2.069 0.0000 -0.0009 -0.0007
H -1.606 2.185 0.278 -0.0001 0.0003 -0.0001

CP(C)(=O)c1cccc(CO)c1

Energy above the relaxed shape: 0.0592 hartree

25
positions, forces
C -2.885 -0.053 -5.396 -0.0051 -0.0483 0.0120
P -0.678 -1.934 -3.475 -0.0270 -0.0047 0.0350
C 2.195 -1.904 -5.203 -0.0047 0.0399 -0.0248
O -1.713 -4.461 -2.712 0.0126 0.0197 -0.0106
C -0.106 0.052 -0.528 0.0009 -0.0443 -0.0358
C 1.073 2.375 -0.697 -0.0261 -0.0211 -0.1270
C 1.188 3.768 1.287 0.0624 0.1107 0.1204
C 0.829 2.847 3.780 -0.0322 -0.0530 -0.0291
C -0.226 0.360 3.976 0.0098 0.0103 -0.0176
C -0.770 -0.824 6.463 -0.0792 0.0012 -0.0325
O 0.968 -0.356 8.174 0.0831 0.0052 0.0573
C -0.677 -1.087 1.781 0.0168 0.0471 -0.0138
H -4.672 -0.042 -4.362 0.0035 0.0057 -0.0012
H -2.098 1.716 -5.669 0.0098 0.0403 -0.0047
H -3.219 -0.951 -7.228 0.0033 -0.0011 0.0037
H 2.007 -2.859 -6.989 -0.0095 0.0019 -0.0114
H 2.878 0.092 -5.509 -0.0102 -0.0195 0.0001
H 3.678 -2.860 -4.385 0.0300 -0.0216 0.0316
H 1.439 3.268 -2.696 -0.0032 -0.0202 0.0419
H 2.164 5.738 1.255 -0.0223 -0.0340 -0.0059
H 1.228 3.769 5.516 0.0033 0.0153 0.0055
H -2.664 0.042 7.193 0.0308 -0.0167 -0.0097
H -1.119 -2.839 6.152 -0.0022 -0.0018 0.0014
H 2.664 -1.005 7.678 -0.0318 0.0102 0.0051
H -1.267 -2.979 1.646 -0.0128 -0.0212 0.0101